# Enthalpies of isomers (computed, isolated molecules, 298.15 K)

## C8H9F2NS (±2 kJ/mol)

isomer: enthalpy above the lowest of these (kJ/mol)
CNc1c(S)cccc1C(F)F: 40
FC(F)CSCc1ccncc1: 32
CSc1ccc(C(F)F)cc1N: 0

## C10H10FN (±2 kJ/mol)

N#C[C@@H](F)CCc1ccccc1: 26
Cc1ccc(C[C@@H](F)C#N)cc1: 20
N#CCc1cccc(CCF)c1: 12
N#CC[C@@H](F)Cc1ccccc1: 0

## C5H9NO2S (±0.8 kJ/mol)

C[S@@](=O)C[C@H](C#N)CO: 3
C[S@@](=O)C[C@@H](C#N)CO: 0

## C15H14 (±1 kJ/mol)

C1=C[C@@H]2C(=C1)C=C[C@@H]2Cc1ccccc1: 1
C1=C[C@@H]2C(=C1)C=C[C@H]2Cc1ccccc1: 0

## C4H6N4O (±0.8 kJ/mol)

Nc1cn[nH]c1/C=N/O: 3
Nc1cn[nH]c1/C=N\O: 0

## C7H11NO2 (±0.8 kJ/mol)

C=C[C@@H](C)N/C=C/C(=O)O: 14
C=C[C@@H](C)N/C=C\C(=O)O: 0

## C4H10OS2 (±1.4 kJ/mol)

COCSCSC: 37
CCSC[S@@](C)=O: 36
CCSSCOC: 0

## C16H19N3O3 (±4 kJ/mol)

OCCc1nnc2ncccc2c1CO[C@@]12CCC[C@@H]1OC2: 264
O=C(Nc1cc(C(=O)C2CCCCCC2)c[nH]1)c1ccno1: 124
CC(=O)c1n[nH]c2cc(C[C@@]3(CO)CCNC3)c(C=O)cc12: 82
CO[C@@H](Oc1cnc[nH]1)[C@@]12CCCC[C@@H]1c1cccnc1O2: 69
O=C(Oc1ncnn1[C@@H](O)C1CCCCC1)c1ccccc1: 0